# Conformers of CS[P@H]COC(C)=O, calculated (gas phase, atoms numbered as in the SMILES, hydrogens last, from a machine-learned potential, ±0.4 kJ/mol)

conformer: shape | energy above the lowest (kJ/mol)
1: C1-S2-P3-C4 -107°; S2-P3-C4-O5 130°; P3-C4-O5-C6 -70°; C4-O5-C6-C7 178° | 0.0
2: C1-S2-P3-C4 62°; S2-P3-C4-O5 -58°; P3-C4-O5-C6 -82°; C4-O5-C6-C7 179° | 0.1
3: C1-S2-P3-C4 -117°; S2-P3-C4-O5 -53°; P3-C4-O5-C6 -82°; C4-O5-C6-C7 178° | 1.2
4: C1-S2-P3-C4 63°; S2-P3-C4-O5 -58°; P3-C4-O5-C6 -178°; C4-O5-C6-C7 180° | 3.5
5: C1-S2-P3-C4 61°; S2-P3-C4-O5 -167°; P3-C4-O5-C6 91°; C4-O5-C6-C7 -180° | 4.7